Calculated positions (Å), relaxed molecules. Atoms in the order of the SMILES, hydrogens last

16
C7H8O
C -0.521 3.072 -0.938
C -0.609 1.745 -0.846
C -0.442 0.997 0.417
C -1.222 -0.280 0.656
C 0.045 -0.428 0.408
C 1.188 -1.326 0.185
C 0.924 -2.789 0.413
O 2.265 -0.892 -0.162
H -0.648 3.581 -1.882
H -0.315 3.679 -0.067
H -0.810 1.151 -1.732
H -0.202 1.612 1.279
H -2.194 -0.696 0.849
H 0.094 -3.117 -0.214
H 0.631 -2.951 1.450
H 1.817 -3.363 0.184

Bonds of each atom but hydrogen, with their lengths:
C1: C2 1.333, H9 1.080, H10 1.081
C2: C1 1.333, C3 1.477, H11 1.085
C3: C2 1.477, C4 1.515, C5 1.506, H12 1.086
C4: C3 1.515, C5 1.299, H13 1.075
C5: C3 1.506, C4 1.299, C6 1.471
C6: C5 1.471, C7 1.504, O8 1.212
C7: C6 1.504, H14 1.091, H15 1.090, H16 1.086
O8: C6 1.212

Double bonds: C1=C2, C4=C5, C6=O8

SMILES: C=C[C@H]1C=C1C(C)=O

14
C5H7NO
C -0.854 2.535 -0.754
C -0.289 1.351 -0.113
C 0.176 0.394 0.461
C 0.714 -0.792 1.072
N -0.173 -1.979 1.255
C 0.828 -1.995 0.204
O 0.459 -1.925 -1.125
H -0.187 3.387 -0.631
H -0.997 2.368 -1.819
H -1.816 2.787 -0.314
H 1.415 -0.638 1.879
H -1.076 -1.774 0.837
H 1.634 -2.698 0.354
H 0.166 -1.024 -1.306

Bonds of each atom but hydrogen, with their lengths:
C1: C2 1.460, H8 1.089, H9 1.087, H10 1.087
C2: C1 1.460, C3 1.209
C3: C2 1.209, C4 1.439
C4: C3 1.439, N5 1.493, C6 1.488, H11 1.080
N5: C4 1.493, C6 1.452, H12 1.016
C6: C4 1.488, N5 1.452, O7 1.381, H13 1.080
O7: C6 1.381, H14 0.965

Triple bond: C2#C3

SMILES: CC#C[C@H]1N[C@H]1O

26
C12H11NO2
C 4.324 -2.517 -2.272
C 3.236 -2.009 -2.170
C 1.936 -1.370 -1.980
C 1.745 -0.944 -0.535
N 2.652 0.110 -0.081
C 1.680 0.979 0.323
O 1.703 2.046 0.875
C 0.582 0.026 -0.234
O -0.344 -0.516 0.662
C -1.477 0.223 0.905
C -2.580 -0.490 1.366
C -3.759 0.184 1.649
C -3.844 1.562 1.467
C -2.734 2.260 1.012
C -1.539 1.601 0.733
H 5.277 -2.973 -2.380
H 1.862 -0.495 -2.629
H 1.138 -2.061 -2.259
H 1.725 -1.806 0.131
H 3.651 0.122 0.040
H 0.089 0.423 -1.125
H -2.496 -1.560 1.493
H -4.616 -0.370 2.006
H -4.764 2.085 1.686
H -2.783 3.332 0.884
H -0.664 2.159 0.436

Bonds of each atom but hydrogen, with their lengths:
C1: C2 1.205, H16 1.062
C2: C1 1.205, C3 1.461
C3: C2 1.461, C4 1.519, H17 1.092, H18 1.092
C4: C3 1.519, N5 1.463, C8 1.544, H19 1.089
N5: C4 1.463, C6 1.365, H20 1.006
C6: N5 1.365, O7 1.202, C8 1.557
O7: C6 1.202
C8: C4 1.544, C6 1.557, O9 1.398, H21 1.093
O9: C8 1.398, C10 1.374
C10: O9 1.374, C11 1.392, C15 1.390
C11: C10 1.392, C12 1.387, H22 1.081
C12: C11 1.387, C13 1.393, H23 1.081
C13: C12 1.393, C14 1.388, H24 1.081
C14: C13 1.388, C15 1.393, H25 1.081
C15: C10 1.390, C14 1.393, H26 1.079

Double bond: C6=O7
Triple bond: C1#C2
Aromatic bonds: C10:C11, C10:C15, C11:C12, C12:C13, C13:C14, C14:C15

SMILES: C#CC[C@H]1NC(=O)[C@@H]1Oc1ccccc1

15
C5H9F
C -1.379 1.026 -1.430
C -0.783 1.156 -0.246
C 0.647 0.808 0.029
C 0.782 -0.350 1.021
C 0.294 -1.661 0.455
F 1.082 -2.020 -0.635
H -0.834 0.661 -2.291
H -2.418 1.287 -1.570
H -1.360 1.522 0.598
H 1.159 1.680 0.440
H 1.148 0.546 -0.902
H 0.206 -0.138 1.926
H 1.824 -0.466 1.321
H 0.368 -2.464 1.186
H -0.733 -1.585 0.099

Bonds of each atom but hydrogen, with their lengths:
C1: C2 1.332, H7 1.082, H8 1.080
C2: C1 1.332, C3 1.497, H9 1.086
C3: C2 1.497, C4 1.531, H10 1.092, H11 1.089
C4: C3 1.531, C5 1.509, H12 1.094, H13 1.091
C5: C4 1.509, F6 1.392, H14 1.088, H15 1.090
F6: C5 1.392

Double bond: C1=C2

SMILES: C=CCCCF